Conformers, computed (gas phase, atoms numbered as in the SMILES, hydrogens last, ±0.1 kcal/mol):

**C=CCSC(=O)Cc1ccc(C#N)cc1**

{"conformer": "1", "shape": "C1-C2-C3-S4 115°; C2-C3-S4-C5 79°; C3-S4-C5-O6 4°; S4-C5-C7-C8 100°; C5-C7-C8-C9 72°", "delta_e_kcal_per_mol": 0.00}
{"conformer": "2", "shape": "C1-C2-C3-S4 -115°; C2-C3-S4-C5 -81°; C3-S4-C5-O6 -3°; S4-C5-C7-C8 -104°; C5-C7-C8-C9 -79°", "delta_e_kcal_per_mol": 0.03}
{"conformer": "3", "shape": "C1-C2-C3-S4 -115°; C2-C3-S4-C5 -82°; C3-S4-C5-O6 2°; S4-C5-C7-C8 98°; C5-C7-C8-C9 74°", "delta_e_kcal_per_mol": 0.15}
{"conformer": "4", "shape": "C1-C2-C3-S4 115°; C2-C3-S4-C5 79°; C3-S4-C5-O6 -1°; S4-C5-C7-C8 -111°; C5-C7-C8-C9 103°", "delta_e_kcal_per_mol": 0.18}
{"conformer": "5", "shape": "C1-C2-C3-S4 -115°; C2-C3-S4-C5 -158°; C3-S4-C5-O6 -2°; S4-C5-C7-C8 -106°; C5-C7-C8-C9 -71°", "delta_e_kcal_per_mol": 0.74}

**CCc1ccc2cc(C=O)oc2c1**

{"conformer": "1", "shape": "C1-C2-C3-C4 74°; C7-C8-C9-O10 0°", "delta_e_kcal_per_mol": 0.00}
{"conformer": "2", "shape": "C1-C2-C3-C4 -80°; C7-C8-C9-O10 179°", "delta_e_kcal_per_mol": 0.32}

**C#C/C=C/C=C/B(O)O**

{"conformer": "1", "shape": "C3-C4-C5-C6 180°; C5-C6-B7-O8 -1°; C6-B7-O8-H15 180°; C6-B7-O9-H16 0°", "delta_e_kcal_per_mol": 0.00}
{"conformer": "2", "shape": "C3-C4-C5-C6 -180°; C5-C6-B7-O8 1°; C6-B7-O8-H15 0°; C6-B7-O9-H16 -180°", "delta_e_kcal_per_mol": 0.58}
{"conformer": "3", "shape": "C3-C4-C5-C6 179°; C5-C6-B7-O8 -1°; C6-B7-O8-H15 180°; C6-B7-O9-H16 180°", "delta_e_kcal_per_mol": 2.42}

**C#C/C=C/C=C\B(O)O**

{"conformer": "1", "shape": "C3-C4-C5-C6 -179°; C5-C6-B7-O8 179°; C6-B7-O8-H15 0°; C6-B7-O9-H16 -180°", "delta_e_kcal_per_mol": 0.00}
{"conformer": "2", "shape": "C3-C4-C5-C6 180°; C5-C6-B7-O8 -178°; C6-B7-O8-H15 -180°; C6-B7-O9-H16 -180°", "delta_e_kcal_per_mol": 2.56}
{"conformer": "3", "shape": "C3-C4-C5-C6 177°; C5-C6-B7-O8 138°; C6-B7-O8-H15 -4°; C6-B7-O9-H16 -4°", "delta_e_kcal_per_mol": 2.94}
{"conformer": "4", "shape": "C3-C4-C5-C6 43°; C5-C6-B7-O8 15°; C6-B7-O8-H15 176°; C6-B7-O9-H16 -179°", "delta_e_kcal_per_mol": 8.29}

**C#C/C=C\C=C/B(O)O**

{"conformer": "1", "shape": "C3-C4-C5-C6 180°; C5-C6-B7-O8 -2°; C6-B7-O8-H15 -180°; C6-B7-O9-H16 0°", "delta_e_kcal_per_mol": 0.00}
{"conformer": "2", "shape": "C3-C4-C5-C6 -176°; C5-C6-B7-O8 39°; C6-B7-O8-H15 5°; C6-B7-O9-H16 -178°", "delta_e_kcal_per_mol": 1.27}

**C#C/C=C\C=C\B(O)O**

{"conformer": "1", "shape": "C3-C4-C5-C6 180°; C5-C6-B7-O8 -1°; C6-B7-O8-H15 0°; C6-B7-O9-H16 -180°", "delta_e_kcal_per_mol": 0.00}
{"conformer": "2", "shape": "C3-C4-C5-C6 180°; C5-C6-B7-O8 -1°; C6-B7-O8-H15 -180°; C6-B7-O9-H16 0°", "delta_e_kcal_per_mol": 0.09}
{"conformer": "3", "shape": "C3-C4-C5-C6 179°; C5-C6-B7-O8 -1°; C6-B7-O8-H15 180°; C6-B7-O9-H16 180°", "delta_e_kcal_per_mol": 2.43}